Computed bond strengths of C[Si](C)(C)C(O)C=C[N+](=O)[O-] (isolated molecules, 298.15 K, ±0.5 kcal/mol):

{"bond": "C-Si", "radicals_formed": "methyl radical, [CH3] + C[Si](C)C(O)C=C[N+](=O)[O-]", "bond_dissociation_enthalpy_kcal_per_mol": 93.3}
{"bond": "C-Si", "radicals_formed": "C[Si](C)C + O=[N+]([O-])C=C[CH]O", "bond_dissociation_enthalpy_kcal_per_mol": 62.7}
{"bond": "C-O", "radicals_formed": "C[Si](C)(C)[CH]C=C[N+](=O)[O-] + hydroxyl radical, [OH]", "bond_dissociation_enthalpy_kcal_per_mol": 76.2}
{"bond": "C-C", "radicals_formed": "C[Si](C)(C)[CH]O + [CH]=C[N+](=O)[O-]", "bond_dissociation_enthalpy_kcal_per_mol": 98.4}
{"bond": "C-H", "radicals_formed": "[CH2][Si](C)(C)C(O)C=C[N+](=O)[O-] + hydrogen atom, [H]", "bond_dissociation_enthalpy_kcal_per_mol": 101.1}
{"bond": "C-H", "radicals_formed": "C[Si](C)(C)[C](O)C=C[N+](=O)[O-] + hydrogen atom, [H]", "bond_dissociation_enthalpy_kcal_per_mol": 71.7}
{"bond": "O-H", "radicals_formed": "C[Si](C)(C)C([O])C=C[N+](=O)[O-] + hydrogen atom, [H]", "bond_dissociation_enthalpy_kcal_per_mol": 94.4}
{"bond": "C-H", "radicals_formed": "C[Si](C)(C)C(O)[C]=C[N+](=O)[O-] + hydrogen atom, [H]", "bond_dissociation_enthalpy_kcal_per_mol": 108.2}
{"bond": "C-H", "radicals_formed": "C[Si](C)(C)C(O)C=[C][N+](=O)[O-] + hydrogen atom, [H]", "bond_dissociation_enthalpy_kcal_per_mol": 117.5}
{"bond": "C-N", "radicals_formed": "[CH]=CC(O)[Si](C)(C)C + O=[N+][O-]", "bond_dissociation_enthalpy_kcal_per_mol": 73.6}